**Computed vibrations of O=C(C[C@]12CNC[C@H](Cl)[C@H]1CCN2)Oc1cccc2cnccc12, C18H20ClN3O2 (isolated molecules, harmonic)**

Harmonic vibrations (cm^-1): 21, 30, 44, 70, 82, 92, 98, 143, 147, 160, 179, 197, 227, 246, 277, 284, 288, 358, 375, 393, 412, 420, 457, 479, 492, 503, 510, 528, 566, 572, 596, 647, 661, 681, 704, 716, 749, 761, 768, 787, 804, 807, 812, 830, 862, 866, 874, 887, 912, 918, 937, 949, 959, 967, 974, 988, 1010, 1012, 1051, 1055, 1060, 1064, 1082, 1106, 1112, 1117, 1146, 1159, 1177, 1180, 1194, 1205, 1237, 1242, 1258, 1260, 1265, 1267, 1291, 1305, 1306, 1327, 1336, 1351, 1356, 1358, 1370, 1383, 1392, 1405, 1407, 1422, 1466, 1471, 1477, 1487, 1491, 1495, 1500, 1506, 1528, 1534, 1617, 1635, 1679, 1813, 3029, 3040, 3045, 3058, 3068, 3071, 3086, 3103, 3110, 3118, 3123, 3140, 3146, 3175, 3184, 3191, 3199, 3211, 3498, 3532
Zero-point energy: 227.5 kcal/mol
Entropy at 298.15 K (vibrations below 60 cm^-1 counted as 60): 606.0 J/(mol K)
Rotational constants (GHz): 0.493, 0.123, 0.110